# Computed bond dissociation enthalpy by substituent (isolated molecules, 298.15 K, ±0.02 eV)

| substituent | molecule | product | bond dissociation enthalpy (eV) |
| --- | --- | --- | --- |
| ethynyl | C#CCC(N)(O)CC(C)=O | C#C[CH2] + CC(=O)C[C](N)O | 3.257 |
| dimethylamino | CC(=O)CC(N)(O)CN(C)C | CC(=O)C[C](N)O + [CH2]N(C)C | 3.378 |
| cyano | CC(=O)CC(N)(O)CC#N | CC(=O)C[C](N)O + [CH2]C#N | 3.460 |
| chloromethyl | CC(=O)CC(N)(O)CCCl | CC(=O)C[C](N)O + [CH2]CCl | 3.700 |
| methoxymethyl | COCCC(N)(O)CC(C)=O | [CH2]COC + CC(=O)C[C](N)O | 3.764 |
| H | CC(=O)CC(C)(N)O | CC(=O)C[C](N)O + [CH3] | 3.768 |
| fluoro | CC(=O)CC(N)(O)CF | CC(=O)C[C](N)O + [CH2]F | 3.781 |

| substituent | molecule | product | bond dissociation enthalpy (eV) |
| --- | --- | --- | --- |
| tert-butyl | C=CCN(C)C(=O)CC(C)(C)C | [CH2]N(CC=C)C(=O)CC(C)(C)C + [H] | 3.987 |
| methyl | C=CCN(C)C(=O)CC | [CH2]N(CC=C)C(=O)CC + [H] | 4.015 |
| hydroxymethyl | C=CCN(C)C(=O)CCO | [CH2]N(CC=C)C(=O)CCO + [H] | 4.015 |
| ethyl | C=CCN(C)C(=O)CCC | [CH2]N(CC=C)C(=O)CCC + [H] | 4.024 |
| aminomethyl | C=CCN(C)C(=O)CCN | [CH2]N(CC=C)C(=O)CCN + [H] | 4.026 |
| cyclopropyl | C=CCN(C)C(=O)CC1CC1 | [CH2]N(CC=C)C(=O)CC1CC1 + [H] | 4.030 |
| amino | C=CCN(C)C(=O)CN | [CH2]N(CC=C)C(=O)CN + [H] | 4.031 |
| acetoxy | C=CCN(C)C(=O)COC(C)=O | [CH2]N(CC=C)C(=O)COC(C)=O + [H] | 4.038 |
| H | C=CCN(C)C(C)=O | [CH2]N(CC=C)C(C)=O + [H] | 4.039 |
| dimethylamino | C=CCN(C)C(=O)CN(C)C | [CH2]N(CC=C)C(=O)CN(C)C + [H] | 4.039 |
| benzyl | C=CCN(C)C(=O)CCc1ccccc1 | [CH2]N(CC=C)C(=O)CCc1ccccc1 + [H] | 4.042 |
| vinyl | C=CCC(=O)N(C)CC=C | [CH2]N(CC=C)C(=O)CC=C + [H] | 4.042 |
| mercapto | C=CCN(C)C(=O)CS | [CH2]N(CC=C)C(=O)CS + [H] | 4.043 |
| phenyl | C=CCN(C)C(=O)Cc1ccccc1 | [CH2]N(CC=C)C(=O)Cc1ccccc1 + [H] | 4.046 |
| chloro | C=CCN(C)C(=O)CCl | [CH2]N(CC=C)C(=O)CCl + [H] | 4.050 |
| acetamido | C=CCN(C)C(=O)CNC(C)=O | [CH2]N(CC=C)C(=O)CNC(C)=O + [H] | 4.054 |
| methylsulfonyl | C=CCN(C)C(=O)CS(C)(=O)=O | [CH2]N(CC=C)C(=O)CS(C)(=O)=O + [H] | 4.056 |
| hydroxy | C=CCN(C)C(=O)CO | [CH2]N(CC=C)C(=O)CO + [H] | 4.057 |
| bromo | C=CCN(C)C(=O)CBr | [CH2]N(CC=C)C(=O)CBr + [H] | 4.061 |
| fluoro | C=CCN(C)C(=O)CF | [CH2]N(CC=C)C(=O)CF + [H] | 4.063 |
| ethynyl | C#CCC(=O)N(C)CC=C | C#CCC(=O)N([CH2])CC=C + [H] | 4.065 |
| methoxy | C=CCN(C)C(=O)COC | [CH2]N(CC=C)C(=O)COC + [H] | 4.071 |
| cyano | C=CCN(C)C(=O)CC#N | [CH2]N(CC=C)C(=O)CC#N + [H] | 4.074 |
| 4-nitrophenyl | C=CCN(C)C(=O)Cc1ccc([N+](=O)[O-])cc1 | [CH2]N(CC=C)C(=O)Cc1ccc([N+](=O)[O-])cc1 + [H] | 4.074 |
| formyl | C=CCN(C)C(=O)CC=O | [CH2]N(CC=C)C(=O)CC=O + [H] | 4.078 |
| acetyl | C=CCN(C)C(=O)CC(C)=O | [CH2]N(CC=C)C(=O)CC(C)=O + [H] | 4.079 |
| methylthio | C=CCN(C)C(=O)CSC | [CH2]N(CC=C)C(=O)CSC + [H] | 4.080 |
| carbamoyl | C=CCN(C)C(=O)CC(N)=O | [CH2]N(CC=C)C(=O)CC(N)=O + [H] | 4.080 |
| carboxy | C=CCN(C)C(=O)CC(=O)O | [CH2]N(CC=C)C(=O)CC(=O)O + [H] | 4.084 |
| trifluoromethyl | C=CCN(C)C(=O)CC(F)(F)F | [CH2]N(CC=C)C(=O)CC(F)(F)F + [H] | 4.085 |
| methoxycarbonyl | C=CCN(C)C(=O)CC(=O)OC | [CH2]N(CC=C)C(=O)CC(=O)OC + [H] | 4.089 |
| nitro | C=CCN(C)C(=O)C[N+](=O)[O-] | [CH2]N(CC=C)C(=O)C[N+](=O)[O-] + [H] | 4.096 |
| isopropyl | C=CCN(C)C(=O)CC(C)C | [CH2]N(CC=C)C(=O)CC(C)C + [H] | 4.097 |

| substituent | molecule | product | bond dissociation enthalpy (eV) |
| --- | --- | --- | --- |
| carbamoyl | NC(=O)N1CCC(C(=O)O)CC1=O | NC(=O)N1C[CH]C(C(=O)O)CC1=O + [H] | 4.288 |
| acetyl | CC(=O)N1CCC(C(=O)O)CC1=O | CC(=O)N1C[CH]C(C(=O)O)CC1=O + [H] | 4.291 |
| methoxycarbonyl | COC(=O)N1CCC(C(=O)O)CC1=O | COC(=O)N1C[CH]C(C(=O)O)CC1=O + [H] | 4.311 |
| formyl | O=CN1CCC(C(=O)O)CC1=O | O=CN1C[CH]C(C(=O)O)CC1=O + [H] | 4.320 |
| methylthio | CSN1CCC(C(=O)O)CC1=O | CSN1C[CH]C(C(=O)O)CC1=O + [H] | 4.335 |
| phenyl | O=C(O)C1CCN(c2ccccc2)C(=O)C1 | O=C(O)C1[CH]CN(c2ccccc2)C(=O)C1 + [H] | 4.342 |
| ethynyl | C#CN1CCC(C(=O)O)CC1=O | C#CN1C[CH]C(C(=O)O)CC1=O + [H] | 4.343 |
| dimethylamino | CN(C)N1CCC(C(=O)O)CC1=O | CN(C)N1C[CH]C(C(=O)O)CC1=O + [H] | 4.344 |
| methyl | CN1CCC(C(=O)O)CC1=O | CN1C[CH]C(C(=O)O)CC1=O + [H] | 4.344 |
| benzyl | O=C(O)C1CCN(Cc2ccccc2)C(=O)C1 | O=C(O)C1[CH]CN(Cc2ccccc2)C(=O)C1 + [H] | 4.344 |
| isopropyl | CC(C)N1CCC(C(=O)O)CC1=O | CC(C)N1C[CH]C(C(=O)O)CC1=O + [H] | 4.345 |
| hydroxymethyl | O=C(O)C1CCN(CO)C(=O)C1 | O=C(O)C1[CH]CN(CO)C(=O)C1 + [H] | 4.345 |
| carboxy | O=C(O)C1CCN(C(=O)O)C(=O)C1 | O=C(O)C1[CH]CN(C(=O)O)C(=O)C1 + [H] | 4.348 |
| trifluoromethyl | O=C(O)C1CCN(C(F)(F)F)C(=O)C1 | O=C(O)C1[CH]CN(C(F)(F)F)C(=O)C1 + [H] | 4.349 |
| vinyl | C=CN1CCC(C(=O)O)CC1=O | C=CN1C[CH]C(C(=O)O)CC1=O + [H] | 4.350 |
| H | O=C1CC(C(=O)O)CCN1 | O=C1CC(C(=O)O)[CH]CN1 + [H] | 4.351 |
| methylsulfonyl | CS(=O)(=O)N1CCC(C(=O)O)CC1=O | CS(=O)(=O)N1C[CH]C(C(=O)O)CC1=O + [H] | 4.353 |
| tert-butyl | CC(C)(C)N1CCC(C(=O)O)CC1=O | CC(C)(C)N1C[CH]C(C(=O)O)CC1=O + [H] | 4.356 |
| cyclopropyl | O=C(O)C1CCN(C2CC2)C(=O)C1 | O=C(O)C1[CH]CN(C2CC2)C(=O)C1 + [H] | 4.357 |
| mercapto | O=C(O)C1CCN(S)C(=O)C1 | O=C(O)C1[CH]CN(S)C(=O)C1 + [H] | 4.358 |
| ethyl | CCN1CCC(C(=O)O)CC1=O | CCN1C[CH]C(C(=O)O)CC1=O + [H] | 4.359 |
| amino | NN1CCC(C(=O)O)CC1=O | NN1C[CH]C(C(=O)O)CC1=O + [H] | 4.360 |
| hydroxy | O=C(O)C1CCN(O)C(=O)C1 | O=C(O)C1[CH]CN(O)C(=O)C1 + [H] | 4.361 |
| chloro | O=C(O)C1CCN(Cl)C(=O)C1 | O=C(O)C1[CH]CN(Cl)C(=O)C1 + [H] | 4.366 |
| cyano | N#CN1CCC(C(=O)O)CC1=O | N#CN1C[CH]C(C(=O)O)CC1=O + [H] | 4.367 |
| aminomethyl | NCN1CCC(C(=O)O)CC1=O | NCN1C[CH]C(C(=O)O)CC1=O + [H] | 4.367 |
| acetamido | CC(=O)NN1CCC(C(=O)O)CC1=O | CC(=O)NN1C[CH]C(C(=O)O)CC1=O + [H] | 4.370 |
| methoxy | CON1CCC(C(=O)O)CC1=O | CON1C[CH]C(C(=O)O)CC1=O + [H] | 4.377 |
| acetoxy | CC(=O)ON1CCC(C(=O)O)CC1=O | CC(=O)ON1C[CH]C(C(=O)O)CC1=O + [H] | 4.379 |
| bromo | O=C(O)C1CCN(Br)C(=O)C1 | O=C(O)C1[CH]CN(Br)C(=O)C1 + [H] | 4.379 |
| fluoro | O=C(O)C1CCN(F)C(=O)C1 | O=C(O)C1[CH]CN(F)C(=O)C1 + [H] | 4.396 |
| nitro | O=C(O)C1CCN([N+](=O)[O-])C(=O)C1 | O=C(O)C1[CH]CN([N+](=O)[O-])C(=O)C1 + [H] | 4.405 |